Computed positions (Å), relaxed molecules. Atoms in the order of the SMILES, hydrogens last

atom x y z
C1 1.63 3.20 0.16
C2 0.55 2.69 0.74
C3 0.56 1.44 1.57
N4 -0.03 1.69 2.85
O5 -0.17 0.40 0.91
C6 0.53 -0.15 -0.20
C7 -0.33 -1.17 -0.85
C8 0.02 -2.46 -0.86
O9 -0.64 -3.50 -1.42
C10 -1.86 -3.17 -2.06
H11 2.60 2.73 0.28
H12 1.58 4.09 -0.44
H13 -0.42 3.16 0.62
H14 1.59 1.10 1.72
H15 -0.08 0.83 3.38
H16 -0.98 2.03 2.73
H17 1.47 -0.61 0.14
H18 0.79 0.64 -0.90
H19 -1.25 -0.83 -1.31
H20 0.93 -2.80 -0.39
H21 -2.26 -4.10 -2.45
H22 -2.57 -2.73 -1.36
H23 -1.69 -2.47 -2.88

Bonds of each atom but hydrogen, with their lengths:
C1: C2 1.33, H11 1.08, H12 1.07
C2: C1 1.33, C3 1.50, H13 1.08
C3: C2 1.50, N4 1.43, O5 1.43, H14 1.09
N4: C3 1.43, H15 1.01, H16 1.02
O5: C3 1.43, C6 1.42
C6: O5 1.42, C7 1.48, H17 1.10, H18 1.09
C7: C6 1.48, C8 1.34, H19 1.08
C8: C7 1.34, O9 1.35, H20 1.08
O9: C8 1.35, C10 1.42
C10: O9 1.42, H21 1.08, H22 1.09, H23 1.09

Double bonds: C1=C2, C7=C8

SMILES: C=C[C@@H](N)OC/C=C/OC

---

atom x y z
C1 -0.90 2.44 -0.07
C2 0.25 1.56 -0.41
O3 0.61 1.24 -1.51
O4 0.86 1.11 0.73
C5 1.86 0.13 0.54
O6 1.36 -1.10 0.14
C7 0.27 -1.57 0.89
O8 -0.96 -1.11 0.36
C9 -1.21 -1.54 -0.93
Cl10 -1.62 -3.30 -0.99
H11 -1.22 2.98 -0.96
H12 -0.64 3.13 0.72
H13 -1.72 1.81 0.29
H14 2.57 0.44 -0.23
H15 2.34 0.06 1.52
H16 0.30 -1.21 1.91
H17 0.30 -2.65 0.84
H18 -2.08 -1.01 -1.29
H19 -0.35 -1.40 -1.58

Bonds of each atom but hydrogen, with their lengths:
C1: C2 1.49, H11 1.09, H12 1.08, H13 1.09
C2: C1 1.49, O3 1.20, O4 1.37
O3: C2 1.20
O4: C2 1.37, C5 1.41
C5: O4 1.41, O6 1.39, H14 1.09, H15 1.09
O6: C5 1.39, C7 1.40
C7: O6 1.40, O8 1.42, H16 1.08, H17 1.08
O8: C7 1.42, C9 1.38
C9: O8 1.38, Cl10 1.81, H18 1.08, H19 1.09
Cl10: C9 1.81

Double bond: C2=O3

SMILES: CC(=O)OCOCOCCl

---

atom x y z
C1 0.39 1.63 0.75
C2 0.30 0.11 0.73
C3 1.55 -0.48 0.08
C4 0.20 -0.42 2.17
C5 -0.99 -0.35 0.00
O6 -2.14 0.18 0.62
C7 -1.01 0.07 -1.46
O8 -1.60 1.07 -1.80
C9 -0.33 -0.75 -2.53
F10 0.05 -2.00 -2.08
H11 1.28 1.94 1.31
H12 -0.48 2.07 1.23
H13 0.47 2.04 -0.26
H14 1.49 -1.56 -0.01
H15 1.73 -0.06 -0.91
H16 2.42 -0.24 0.69
H17 -0.70 -0.05 2.65
H18 0.18 -1.51 2.18
H19 1.07 -0.09 2.74
H20 -1.04 -1.44 0.05
H21 -2.40 0.94 0.10
H22 -1.02 -0.88 -3.36
H23 0.56 -0.22 -2.89

Bonds of each atom but hydrogen, with their lengths:
C1: C2 1.52, H11 1.10, H12 1.09, H13 1.09
C2: C1 1.52, C3 1.53, C4 1.54, C5 1.55
C3: C2 1.53, H14 1.09, H15 1.09, H16 1.09
C4: C2 1.54, H17 1.09, H18 1.09, H19 1.09
C5: C2 1.55, O6 1.41, C7 1.52, H20 1.09
O6: C5 1.41, H21 0.96
C7: C5 1.52, O8 1.21, C9 1.51
O8: C7 1.21
C9: C7 1.51, F10 1.38, H22 1.09, H23 1.10
F10: C9 1.38

Double bond: C7=O8

SMILES: CC(C)(C)[C@@H](O)C(=O)CF

---

atom x y z
C1 -0.55 1.80 -2.78
C2 -0.21 1.93 -1.32
O3 -0.42 2.89 -0.63
O4 0.40 0.81 -0.88
N5 0.75 0.86 0.52
C6 -0.32 0.17 1.28
N7 -0.19 -1.25 1.36
C8 -0.40 -1.93 0.09
C9 1.04 -1.67 2.00
H10 -0.89 2.76 -3.15
H11 0.32 1.46 -3.34
H12 -1.34 1.06 -2.89
H13 0.68 1.85 0.74
H14 -0.24 0.59 2.29
H15 -1.30 0.42 0.87
H16 -1.32 -1.58 -0.36
H17 0.42 -1.77 -0.62
H18 -0.48 -3.00 0.28
H19 1.01 -2.75 2.15
H20 1.13 -1.19 2.97
H21 1.93 -1.43 1.41

Bonds of each atom but hydrogen, with their lengths:
C1: C2 1.50, H10 1.08, H11 1.09, H12 1.09
C2: C1 1.50, O3 1.20, O4 1.35
O3: C2 1.20
O4: C2 1.35, N5 1.44
N5: O4 1.44, C6 1.48, H13 1.02
C6: N5 1.48, N7 1.43, H14 1.10, H15 1.09
N7: C6 1.43, C8 1.46, C9 1.45
C8: N7 1.46, H16 1.08, H17 1.10, H18 1.09
C9: N7 1.45, H19 1.09, H20 1.09, H21 1.09

Double bond: C2=O3

SMILES: CC(=O)ONCN(C)C